# Conformers of C=C(/C=C\Cl)C(C)(C)C, computed (gas phase, atoms numbered as in the SMILES, hydrogens last, ±0.4 kJ/mol)

conformer: shape | ΔE (kJ/mol)
1: C1-C2-C3-C4 47°; C1-C2-C6-C7 115° | 0.00
2: C1-C2-C3-C4 55°; C1-C2-C6-C7 0° | 0.04